Conformers, computed (gas phase, atoms numbered as in the SMILES, hydrogens last, ±0.1 kcal/mol)

OC/C=C\[C@H]1C[C@@H]1OC(F)(F)F

{"conformer": "1", "shape": "H13-O1-C2-C3 59°; O1-C2-C3-C4 17°; C3-C4-C5-C6 157°; C6-C7-O8-C9 -157°; C7-O8-C9-F10 62°", "relative_energy_kcal_per_mol": 0.00}
{"conformer": "2", "shape": "H13-O1-C2-C3 -167°; O1-C2-C3-C4 -104°; C3-C4-C5-C6 43°; C6-C7-O8-C9 -156°; C7-O8-C9-F10 -178°", "relative_energy_kcal_per_mol": 1.20}
{"conformer": "3", "shape": "H13-O1-C2-C3 -59°; O1-C2-C3-C4 133°; C3-C4-C5-C6 46°; C6-C7-O8-C9 -155°; C7-O8-C9-F10 63°", "relative_energy_kcal_per_mol": 1.25}
{"conformer": "4", "shape": "H13-O1-C2-C3 -59°; O1-C2-C3-C4 130°; C3-C4-C5-C6 -135°; C6-C7-O8-C9 88°; C7-O8-C9-F10 57°", "relative_energy_kcal_per_mol": 1.35}
{"conformer": "5", "shape": "H13-O1-C2-C3 59°; O1-C2-C3-C4 -128°; C3-C4-C5-C6 58°; C6-C7-O8-C9 85°; C7-O8-C9-F10 -64°", "relative_energy_kcal_per_mol": 1.35}

Nc1ccc([C@H]2C=CCC[C@H]2CCl)cc1

{"conformer": "1", "shape": "H16-N1-C2-C3 -156°; C4-C5-C6-C7 -39°; C10-C11-C12-Cl13 -170°", "relative_energy_kcal_per_mol": 0.00}
{"conformer": "2", "shape": "H16-N1-C2-C3 -26°; C4-C5-C6-C7 152°; C10-C11-C12-Cl13 -57°", "relative_energy_kcal_per_mol": 1.10}
{"conformer": "3", "shape": "H16-N1-C2-C3 -157°; C4-C5-C6-C7 -42°; C10-C11-C12-Cl13 46°", "relative_energy_kcal_per_mol": 3.14}
{"conformer": "4", "shape": "H16-N1-C2-C3 -156°; C4-C5-C6-C7 -32°; C10-C11-C12-Cl13 -149°", "relative_energy_kcal_per_mol": 3.66}
{"conformer": "5", "shape": "H16-N1-C2-C3 -157°; C4-C5-C6-C7 152°; C10-C11-C12-Cl13 -150°", "relative_energy_kcal_per_mol": 3.90}

Nc1ccc([C@H]2C=CCC[C@@H]2CCl)cc1

{"conformer": "1", "shape": "H16-N1-C2-C3 -27°; C4-C5-C6-C7 134°; C10-C11-C12-Cl13 -62°", "relative_energy_kcal_per_mol": 0.00}
{"conformer": "2", "shape": "H16-N1-C2-C3 -156°; C4-C5-C6-C7 126°; C10-C11-C12-Cl13 66°", "relative_energy_kcal_per_mol": 0.63}
{"conformer": "3", "shape": "H16-N1-C2-C3 26°; C4-C5-C6-C7 -30°; C10-C11-C12-Cl13 168°", "relative_energy_kcal_per_mol": 1.29}
{"conformer": "4", "shape": "H16-N1-C2-C3 27°; C4-C5-C6-C7 -30°; C10-C11-C12-Cl13 59°", "relative_energy_kcal_per_mol": 1.39}

CN(C)[C@H]1[C@H](CN)C[C@H](C(=O)O)C[C@H]1NC(=O)c1cccnc1

{"conformer": "1", "shape": "C1-N2-C4-C5 -69°; C4-C5-C6-N7 78°; C5-C6-N7-H34 -75°; C8-C9-C10-O11 -22°; C9-C10-O12-H39 177°; N2 on C4 equatorial; C6 on C5 equatorial; C10 on C9 equatorial; N15 on C14 axial", "relative_energy_kcal_per_mol": 0.00}
{"conformer": "2", "shape": "C1-N2-C4-C5 -59°; C4-C5-C6-N7 176°; C5-C6-N7-H34 -61°; C8-C9-C10-O11 -18°; C9-C10-O12-H39 177°; N2 on C4 equatorial; C6 on C5 equatorial; C10 on C9 equatorial; N15 on C14 axial", "relative_energy_kcal_per_mol": 1.12}
{"conformer": "3", "shape": "C1-N2-C4-C5 -179°; C4-C5-C6-N7 -180°; C5-C6-N7-H34 169°; C8-C9-C10-O11 -105°; C9-C10-O12-H39 -177°", "relative_energy_kcal_per_mol": 2.65}
{"conformer": "4", "shape": "C1-N2-C4-C5 -152°; C4-C5-C6-N7 -66°; C5-C6-N7-H34 176°; C8-C9-C10-O11 -104°; C9-C10-O12-H39 -178°; N2 on C4 equatorial; C6 on C5 equatorial; C10 on C9 equatorial; N15 on C14 axial", "relative_energy_kcal_per_mol": 2.91}
{"conformer": "5", "shape": "C1-N2-C4-C5 -168°; C4-C5-C6-N7 -63°; C5-C6-N7-H34 74°; C8-C9-C10-O11 -108°; C9-C10-O12-H39 -178°; hydrogen bond N7-H···O17 2.20 Å", "relative_energy_kcal_per_mol": 3.97}

CN(C)[C@H]1[C@H](CN)C[C@@H](C(=O)O)C[C@H]1NC(=O)c1cccnc1

{"conformer": "1", "shape": "C1-N2-C4-C5 78°; C4-C5-C6-N7 177°; C5-C6-N7-H34 67°; C8-C9-C10-O11 89°; C9-C10-O12-H39 177°; N2 on C4 axial; C6 on C5 axial; C10 on C9 equatorial; N15 on C14 equatorial; hydrogen bond N15-H···N2 2.17 Å", "relative_energy_kcal_per_mol": 0.00}
{"conformer": "2", "shape": "C1-N2-C4-C5 79°; C4-C5-C6-N7 62°; C5-C6-N7-H34 -88°; C8-C9-C10-O11 91°; C9-C10-O12-H39 177°; N2 on C4 axial; C6 on C5 axial; C10 on C9 equatorial; N15 on C14 equatorial; hydrogen bond N15-H···N2 2.19 Å", "relative_energy_kcal_per_mol": 0.75}
{"conformer": "3", "shape": "C1-N2-C4-C5 78°; C4-C5-C6-N7 175°; C5-C6-N7-H34 -53°; C8-C9-C10-O11 20°; C9-C10-O12-H39 -177°; N2 on C4 axial; C6 on C5 axial; C10 on C9 equatorial; N15 on C14 equatorial; hydrogen bond N15-H···N2 2.18 Å", "relative_energy_kcal_per_mol": 0.94}
{"conformer": "4", "shape": "C1-N2-C4-C5 63°; C4-C5-C6-N7 176°; C5-C6-N7-H34 177°; C8-C9-C10-O11 16°; C9-C10-O12-H39 -176°", "relative_energy_kcal_per_mol": 1.76}
{"conformer": "5", "shape": "C1-N2-C4-C5 -40°; C4-C5-C6-N7 -59°; C5-C6-N7-H34 -73°; C8-C9-C10-O11 -124°; C9-C10-O12-H39 180°; hydrogen bond N15-H···N2 2.04 Å", "relative_energy_kcal_per_mol": 2.63}

CN(C)[C@H]1[C@H](CN)C[C@@H](C(=O)O)C[C@@H]1NC(=O)c1cccnc1

{"conformer": "1", "shape": "C1-N2-C4-C5 -72°; C4-C5-C6-N7 -52°; C5-C6-N7-H34 83°; C8-C9-C10-O11 128°; C9-C10-O12-H39 -179°; N2 on C4 equatorial; C6 on C5 equatorial; C10 on C9 axial; N15 on C14 equatorial", "relative_energy_kcal_per_mol": 0.00}
{"conformer": "2", "shape": "C1-N2-C4-C5 161°; C4-C5-C6-N7 -66°; C5-C6-N7-H34 -76°; C8-C9-C10-O11 19°; C9-C10-O12-H39 -177°; hydrogen bond N15-H···N7 2.05 Å", "relative_energy_kcal_per_mol": 1.36}
{"conformer": "3", "shape": "C1-N2-C4-C5 -48°; C4-C5-C6-N7 180°; C5-C6-N7-H34 -56°; C8-C9-C10-O11 -134°; C9-C10-O12-H39 178°; N2 on C4 equatorial; C6 on C5 equatorial; C10 on C9 axial; N15 on C14 equatorial; hydrogen bond N15-H···N2 2.17 Å", "relative_energy_kcal_per_mol": 1.96}
{"conformer": "4", "shape": "C1-N2-C4-C5 69°; C4-C5-C6-N7 61°; C5-C6-N7-H34 69°; C8-C9-C10-O11 18°; C9-C10-O12-H39 -175°", "relative_energy_kcal_per_mol": 2.15}
{"conformer": "5", "shape": "C1-N2-C4-C5 76°; C4-C5-C6-N7 65°; C5-C6-N7-H34 73°; C8-C9-C10-O11 37°; C9-C10-O12-H39 -176°", "relative_energy_kcal_per_mol": 3.92}